Computed bond dissociation enthalpies of C=Cc1ccc(C#N)[nH]1 (gas phase, 298.15 K, from a machine-learned potential, ±2 kJ/mol)

bond: radicals formed; bond dissociation enthalpy (kJ/mol)
- N-H: C=CC1=CC=C(C#N)[N]1 + [H]; 378
- C-H: C=[C]c1ccc(C#N)[nH]1 + [H]; 435
- C-H: [CH]=Cc1ccc(C#N)[nH]1 + [H]; 464
- C-H: C=Cc1[c]cc(C#N)[nH]1 + [H]; 503
- C-H: C=Cc1c[c]c(C#N)[nH]1 + [H]; 505
- C-C: [CH]=C + N#Cc1cc[c][nH]1; 524
- C-C: C=Cc1cc[c][nH]1 + [C]#N; 591